# Tautomeric equilibria (calculated, isolated molecules, 298.15 K, from a machine-learned potential, ±0.02 eV)

| tautomer A | tautomer B | ΔH (A to B) (eV) | ΔG (A to B) (eV) |
| --- | --- | --- | --- |
| C=C(O)Oc1ncccc1C(C)=O | CC(=O)Oc1ncccc1C(C)=O | -0.900 | -0.938 |
| C=C(O)c1cccnc1OC(C)=O | CC(=O)Oc1ncccc1C(C)=O | -0.434 | -0.457 |
| C=C(O)Oc1ncccc1C(=C)O | CC(=O)Oc1ncccc1C(C)=O | -1.389 | -1.443 |
| CC(C)c1cc(=N)o[nH]1 | CC(C)c1cc(N)on1 | -0.802 | -0.817 |
| CC(C)C1=NOC(=N)C1 | CC(C)c1cc(N)on1 | -0.357 | -0.357 |
| OC1=CCC(S)CC1 | O=C1CCC(S)CC1 | -0.391 | -0.396 |
| CN(C)C1=CCC(=O)O1 | CN(C)c1ccc(O)o1 | 0.665 | 0.650 |
| CC(O)=NCOC(=N)C=C(N)O | CC(=O)NCOC(=N)CC(N)=O | -1.064 | -1.118 |
| CC(O)=NCOC(N)=CC(N)=O | CC(=O)NCOC(=N)CC(N)=O | -0.708 | -0.736 |
| C=C(O)NCOC(N)=CC(=N)O | CC(=O)NCOC(=N)CC(N)=O | -1.912 | -1.934 |
| CC(=O)NCOC(=N)CC(=N)O | CC(=O)NCOC(=N)CC(N)=O | -0.774 | -0.738 |
| NCC=CC(O)=CCO | NCC=CC(=O)CCO | -0.402 | -0.400 |
| CC(O)=C(CC=C(O)O)CCO | CC(=O)C(CCO)CCC(=O)O | -1.481 | -1.489 |
| C=C(O)C(CCO)CCC(=O)O | CC(=O)C(CCO)CCC(=O)O | -0.467 | -0.488 |
| C=C(O)C(CC=C(O)O)CCO | CC(=O)C(CCO)CCC(=O)O | -1.581 | -1.637 |
| CC(=O)C(CC=C(O)O)CCO | CC(=O)C(CCO)CCC(=O)O | -0.885 | -0.935 |
| [O-][N+](O)=C1CCN(c2ccccc2)CC1 | O=[N+]([O-])C1CCN(c2ccccc2)CC1 | -0.512 | -0.509 |
| O=C(CS)OC=C(O)O | O=C(O)COC(=O)CS | -1.096 | -1.114 |
| OC(O)=COC(O)C=S | O=C(O)COC(=O)CS | -2.168 | -2.204 |
| OC(O)=COC(O)=CS | O=C(O)COC(=O)CS | -2.020 | -2.039 |
| O=C(O)COC(O)C=S | O=C(O)COC(=O)CS | -1.222 | -1.256 |
| C=C(O)Nc1ccc(Cl)cc1CO | CC(=O)Nc1ccc(Cl)cc1CO | -1.065 | -1.097 |
| CC(O)=Nc1ccc(Cl)cc1CO | CC(=O)Nc1ccc(Cl)cc1CO | -0.469 | -0.490 |
| O=C(N=CO)NF | O=CNC(=O)NF | -0.377 | -0.409 |
| O=CN=C(O)NF | O=CNC(=O)NF | -0.545 | -0.581 |
| O=CNC(O)=NF | O=CNC(=O)NF | -0.236 | -0.268 |
| OC=NC(O)=NF | O=CNC(=O)NF | -0.508 | -0.544 |